Heats of reaction (calculated, isolated molecules, 298.15 K, from a machine-learned potential, ±0.8 kcal/mol)

{"reaction": "Cc1ccc(C(O)(O)Cc2ccc(N)cc2)cc1 + ClCl (chlorine) → Nc1ccc(CC(O)(O)c2ccc(CCl)cc2)cc1 + Cl (hydrogen chloride)", "heat_of_reaction_kcal_per_mol": -27.3}
{"reaction": "Cc1ccc(C(O)(O)Cc2ccc(N)cc2)cc1 + ClCl (chlorine) → Cc1ccc(C(O)(O)Cc2ccc(N)c(Cl)c2)cc1 + Cl (hydrogen chloride)", "heat_of_reaction_kcal_per_mol": -30.6}
{"reaction": "Cc1ccc(C(O)(O)Cc2ccc(N)cc2)cc1 + O[N+](=O)[O-] (nitric acid) → Cc1ccc(C(O)(O)Cc2ccc(N)cc2[N+](=O)[O-])cc1 + O (water)", "heat_of_reaction_kcal_per_mol": -30.0}
{"reaction": "Cc1ccc(C(O)(O)Cc2ccc(N)cc2)cc1 → Cc1ccc(C(O)=Cc2ccc(N)cc2)cc1 + O (water)", "heat_of_reaction_kcal_per_mol": 12.7}
{"reaction": "Cc1ccc(C(O)(O)Cc2ccc(N)cc2)cc1 + C (methane) → CCc1ccc(N)cc1 + Cc1ccc(C(O)O)cc1", "heat_of_reaction_kcal_per_mol": 10.3}
{"reaction": "Cc1ccc(C(O)(O)Cc2ccc(N)cc2)cc1 + C (methane) → Cc1ccc(C)cc1 + Nc1ccc(CC(O)O)cc1", "heat_of_reaction_kcal_per_mol": 7.0}
{"reaction": "Cc1ccc(C(O)(O)Cc2ccc(N)cc2)cc1 + O[N+](=O)[O-] (nitric acid) → Cc1ccc(C(O)(O)Cc2ccc(N)cc2)cc1[N+](=O)[O-] + O (water)", "heat_of_reaction_kcal_per_mol": -29.2}
{"reaction": "Cc1ccc(C(O)(O)Cc2ccc(N)cc2)cc1 + ClCl (chlorine) → Cc1ccc(C(O)(O)Cc2ccc(N)cc2)c(Cl)c1 + Cl (hydrogen chloride)", "heat_of_reaction_kcal_per_mol": -26.4}
{"reaction": "Cc1ccc(CC(C)(O)O)cc1 + ClCl (chlorine) → CC(O)(O)Cc1ccc(CCl)cc1 + Cl (hydrogen chloride)", "heat_of_reaction_kcal_per_mol": -27.3}
{"reaction": "Cc1ccc(CC(C)(O)O)cc1 + ClCl (chlorine) → Cc1ccc(CC(C)(O)O)cc1Cl + Cl (hydrogen chloride)", "heat_of_reaction_kcal_per_mol": -30.4}
{"reaction": "Cc1ccc(CC(C)(O)O)cc1 + O[N+](=O)[O-] (nitric acid) → Cc1ccc(CC(C)(O)O)c([N+](=O)[O-])c1 + O (water)", "heat_of_reaction_kcal_per_mol": -28.2}
{"reaction": "Cc1ccc(CC(C)(O)O)cc1 + ClCl (chlorine) → Cc1ccc(C(Cl)C(C)(O)O)cc1 + Cl (hydrogen chloride)", "heat_of_reaction_kcal_per_mol": -28.0}
{"reaction": "Cc1ccc(CC(C)(O)O)cc1 + ClCl (chlorine) → Cc1ccc(CC(C)(O)O)c(Cl)c1 + Cl (hydrogen chloride)", "heat_of_reaction_kcal_per_mol": -29.0}
{"reaction": "Cc1ccc(CC(C)(O)O)cc1 → CC(O)=Cc1ccc(C)cc1 + O (water)", "heat_of_reaction_kcal_per_mol": 14.1}
{"reaction": "Cc1ccc(CC(C)(O)O)cc1 → C=C(O)Cc1ccc(C)cc1 + O (water)", "heat_of_reaction_kcal_per_mol": 18.2}
{"reaction": "Cc1ccc(CC(C)(O)O)cc1 + C (methane) → CC(C)(O)O + Cc1ccc(C)cc1", "heat_of_reaction_kcal_per_mol": 3.8}
{"reaction": "Cc1ccc(CC(O)(O)C2CC2)cc1 + O[N+](=O)[O-] (nitric acid) → Cc1ccc(CC(O)(O)C2CC2)c([N+](=O)[O-])c1 + O (water)", "heat_of_reaction_kcal_per_mol": -29.0}
{"reaction": "Cc1ccc(CC(O)(O)C2CC2)cc1 + [H][H] (hydrogen) → CCCC(O)(O)Cc1ccc(C)cc1", "heat_of_reaction_kcal_per_mol": -34.5}
{"reaction": "Cc1ccc(CC(O)(O)C2CC2)cc1 + C (methane) → CC1CC1 (methylcyclopropane) + Cc1ccc(CC(O)O)cc1", "heat_of_reaction_kcal_per_mol": 8.8}
{"reaction": "Cc1ccc(CC(O)(O)C2CC2)cc1 → Cc1ccc(C=C(O)C2CC2)cc1 + O (water)", "heat_of_reaction_kcal_per_mol": 15.1}
{"reaction": "Cc1ccc(CC(O)(O)C2CC2)cc1 + ClCl (chlorine) → Cc1ccc(C(Cl)C(O)(O)C2CC2)cc1 + Cl (hydrogen chloride)", "heat_of_reaction_kcal_per_mol": -28.5}
{"reaction": "Cc1ccc(CC(O)(O)C2CC2)cc1 → Cc1ccc(CC(O)=C2CC2)cc1 + O (water)", "heat_of_reaction_kcal_per_mol": 27.1}
{"reaction": "Cc1ccc(CC(O)(O)C2CC2)cc1 + O[N+](=O)[O-] (nitric acid) → Cc1ccc(CC(O)(O)C2CC2)cc1[N+](=O)[O-] + O (water)", "heat_of_reaction_kcal_per_mol": -28.3}
{"reaction": "Cc1ccc(CC(O)(O)C2CC2)cc1 + ClCl (chlorine) → Cc1ccc(CC(O)(O)C2CC2)cc1Cl + Cl (hydrogen chloride)", "heat_of_reaction_kcal_per_mol": -30.4}
{"reaction": "Cc1ccc(CC(O)(O)c2ccc(N)cc2)cc1 + O[N+](=O)[O-] (nitric acid) → Cc1ccc(CC(O)(O)c2ccc(N)cc2[N+](=O)[O-])cc1 + O (water)", "heat_of_reaction_kcal_per_mol": -26.7}
{"reaction": "Cc1ccc(CC(O)(O)c2ccc(N)cc2)cc1 + C (methane) → CC(O)(O)c1ccc(N)cc1 + Cc1ccc(C)cc1", "heat_of_reaction_kcal_per_mol": 4.2}
{"reaction": "Cc1ccc(CC(O)(O)c2ccc(N)cc2)cc1 + ClCl (chlorine) → Cc1ccc(CC(O)(O)c2ccc(N)cc2)cc1Cl + Cl (hydrogen chloride)", "heat_of_reaction_kcal_per_mol": -30.4}
{"reaction": "Cc1ccc(CC(O)(O)c2ccc(N)cc2)cc1 + ClCl (chlorine) → Cc1ccc(C(Cl)C(O)(O)c2ccc(N)cc2)cc1 + Cl (hydrogen chloride)", "heat_of_reaction_kcal_per_mol": -29.2}
{"reaction": "Cc1ccc(CC(O)(O)c2ccc(N)cc2)cc1 + ClCl (chlorine) → Cc1ccc(CC(O)(O)c2ccc(N)cc2Cl)cc1 + Cl (hydrogen chloride)", "heat_of_reaction_kcal_per_mol": -26.5}
{"reaction": "Cc1ccc(CC(O)(O)c2ccc(N)cc2)cc1 → Cc1ccc(C=C(O)c2ccc(N)cc2)cc1 + O (water)", "heat_of_reaction_kcal_per_mol": 12.0}
{"reaction": "Cc1ccc(CC(O)(O)c2ccc(N)cc2)cc1 + C (methane) → CCc1ccc(C)cc1 + Nc1ccc(C(O)O)cc1", "heat_of_reaction_kcal_per_mol": 9.8}
{"reaction": "Cc1ccc(CC(O)(O)c2ccc(N)cc2)cc1 + ClCl (chlorine) → Nc1ccc(C(O)(O)Cc2ccc(CCl)cc2)cc1 + Cl (hydrogen chloride)", "heat_of_reaction_kcal_per_mol": -27.3}
{"reaction": "Cc1ccc(CC(O)O)cc1 → Cc1ccc(CC(=O)O)cc1 + [H][H] (hydrogen)", "heat_of_reaction_kcal_per_mol": 3.8}
{"reaction": "Cc1ccc(CC(O)O)cc1 + ClCl (chlorine) → OC(O)Cc1ccc(CCl)cc1 + Cl (hydrogen chloride)", "heat_of_reaction_kcal_per_mol": -27.3}
{"reaction": "Cc1ccc(CC(O)O)cc1 + ClCl (chlorine) → Cc1ccc(CC(O)O)cc1Cl + Cl (hydrogen chloride)", "heat_of_reaction_kcal_per_mol": -30.3}
{"reaction": "Cc1ccc(CC(O)O)cc1 → Cc1ccc(C=CO)cc1 + O (water)", "heat_of_reaction_kcal_per_mol": 14.0}
{"reaction": "Cc1ccc(CC(O)O)cc1 + C (methane) → CCc1ccc(C)cc1 + OCO", "heat_of_reaction_kcal_per_mol": 9.2}
{"reaction": "Cc1ccc(CC(O)O)cc1 + ClCl (chlorine) → Cc1ccc(CC(O)O)c(Cl)c1 + Cl (hydrogen chloride)", "heat_of_reaction_kcal_per_mol": -29.2}
{"reaction": "Cc1ccc(CC(O)O)cc1 + O[N+](=O)[O-] (nitric acid) → Cc1ccc(CC(O)O)c([N+](=O)[O-])c1 + O (water)", "heat_of_reaction_kcal_per_mol": -28.9}
{"reaction": "Cc1ccc(CC(O)O)cc1 + O[N+](=O)[O-] (nitric acid) → Cc1ccc(CC(O)O)cc1[N+](=O)[O-] + O (water)", "heat_of_reaction_kcal_per_mol": -28.8}
{"reaction": "N#CC(O)(O)Cc1ccc(N)cc1 + ClCl (chlorine) → N#CC(O)(O)C(Cl)c1ccc(N)cc1 + Cl (hydrogen chloride)", "heat_of_reaction_kcal_per_mol": -26.3}
{"reaction": "N#CC(O)(O)Cc1ccc(N)cc1 → N#CC(O)=Cc1ccc(N)cc1 + O (water)", "heat_of_reaction_kcal_per_mol": 10.6}
{"reaction": "N#CC(O)(O)Cc1ccc(N)cc1 + ClCl (chlorine) → N#CC(O)(O)Cc1ccc(N)c(Cl)c1 + Cl (hydrogen chloride)", "heat_of_reaction_kcal_per_mol": -30.1}
{"reaction": "N#CC(O)(O)Cc1ccc(N)cc1 + ClCl (chlorine) → N#CC(O)(O)Cc1ccc(N)cc1Cl + Cl (hydrogen chloride)", "heat_of_reaction_kcal_per_mol": -29.4}
{"reaction": "N#CC(O)(O)Cc1ccc(N)cc1 + C (methane) → C#N (hydrogen cyanide) + CC(O)(O)Cc1ccc(N)cc1", "heat_of_reaction_kcal_per_mol": 1.1}
{"reaction": "N#CC(O)(O)Cc1ccc(N)cc1 + O[N+](=O)[O-] (nitric acid) → N#CC(O)(O)Cc1ccc(N)cc1[N+](=O)[O-] + O (water)", "heat_of_reaction_kcal_per_mol": -29.8}
{"reaction": "N#CC(O)(O)Cc1ccc(N)cc1 + C (methane) → CCc1ccc(N)cc1 + N#CC(O)O", "heat_of_reaction_kcal_per_mol": 11.3}
{"reaction": "N#CC(O)(O)Cc1ccc(N)cc1 + O (water) → NC(=O)C(O)(O)Cc1ccc(N)cc1", "heat_of_reaction_kcal_per_mol": -24.1}
{"reaction": "N#CCC(O)(O)CCO + C (methane) → CCC#N + OCCC(O)O", "heat_of_reaction_kcal_per_mol": 7.6}
{"reaction": "N#CCC(O)(O)CCO + C (methane) → C#N (hydrogen cyanide) + CCC(O)(O)CCO", "heat_of_reaction_kcal_per_mol": 9.7}
{"reaction": "N#CCC(O)(O)CCO + ClCl (chlorine) → N#CCC(O)(O)CC(O)Cl + Cl (hydrogen chloride)", "heat_of_reaction_kcal_per_mol": -32.9}
{"reaction": "N#CCC(O)(O)CCO → N#CCC(O)=CCO + O (water)", "heat_of_reaction_kcal_per_mol": 16.9}
{"reaction": "N#CCC(O)(O)CCO → N#CCC(O)(O)CC=O + [H][H] (hydrogen)", "heat_of_reaction_kcal_per_mol": 19.4}
{"reaction": "N#CCC(O)(O)CCO → N#CC=C(O)CCO + O (water)", "heat_of_reaction_kcal_per_mol": 12.1}
{"reaction": "N#CCC(O)(O)CCO + ClCl (chlorine) → N#CCC(O)(O)C(Cl)CO + Cl (hydrogen chloride)", "heat_of_reaction_kcal_per_mol": -28.8}
{"reaction": "N#CCC(O)(O)CCO + O (water) → NC(=O)CC(O)(O)CCO", "heat_of_reaction_kcal_per_mol": -19.1}
{"reaction": "N#CCC(O)(O)Cc1ccc(Cl)cc1 → N#CC=C(O)Cc1ccc(Cl)cc1 + O (water)", "heat_of_reaction_kcal_per_mol": 11.6}
{"reaction": "N#CCC(O)(O)Cc1ccc(Cl)cc1 + ClCl (chlorine) → N#CCC(O)(O)Cc1ccc(Cl)c(Cl)c1 + Cl (hydrogen chloride)", "heat_of_reaction_kcal_per_mol": -27.0}
{"reaction": "N#CCC(O)(O)Cc1ccc(Cl)cc1 + O[N+](=O)[O-] (nitric acid) → N#CCC(O)(O)Cc1ccc(Cl)cc1[N+](=O)[O-] + O (water)", "heat_of_reaction_kcal_per_mol": -26.3}
{"reaction": "N#CCC(O)(O)Cc1ccc(Cl)cc1 → N#CCC(O)=Cc1ccc(Cl)cc1 + O (water)", "heat_of_reaction_kcal_per_mol": 15.2}
{"reaction": "N#CCC(O)(O)Cc1ccc(Cl)cc1 + C (methane) → CC(O)(O)CC#N + Cc1ccc(Cl)cc1", "heat_of_reaction_kcal_per_mol": 3.2}
{"reaction": "N#CCC(O)(O)Cc1ccc(Cl)cc1 + C (methane) → C#N (hydrogen cyanide) + CCC(O)(O)Cc1ccc(Cl)cc1", "heat_of_reaction_kcal_per_mol": 9.2}
{"reaction": "N#CCC(O)(O)Cc1ccc(Cl)cc1 + ClCl (chlorine) → N#CCC(O)(O)C(Cl)c1ccc(Cl)cc1 + Cl (hydrogen chloride)", "heat_of_reaction_kcal_per_mol": -27.6}
{"reaction": "N#CCC(O)(O)Cc1ccc(Cl)cc1 + ClCl (chlorine) → N#CC(Cl)C(O)(O)Cc1ccc(Cl)cc1 + Cl (hydrogen chloride)", "heat_of_reaction_kcal_per_mol": -22.5}